**Deprotonation enthalpies of C=CC(C=O)[N+](=O)[O-] (computed, gas phase, 298.15 K, ±0.5 kcal/mol)**

ion formed,atom,deprotonation enthalpy (kcal/mol)
C=C[C-](C=O)[N+](=O)[O-],C,319.4